Distorted molecules, calculated positions (Å) and forces (kJ/mol/Å, ±0.9). Atoms in the order of the SMILES, hydrogens last

Cc1ccc(C[C@H](OC(F)(F)F)C(=O)O)cc1

Energy above the relaxed shape: 986.7 kJ/mol

Positions:
C1 3.974 -1.244 -1.335
C2 2.784 -0.683 -0.708
C3 2.301 0.529 -1.267
C4 1.130 0.908 -0.330
C5 0.664 0.425 0.753
C6 -0.662 0.715 1.309
C7 -1.803 0.342 0.745
O8 -2.171 0.663 -0.587
C9 -2.602 -0.052 -1.510
F10 -3.860 -0.289 -1.122
F11 -2.878 0.697 -2.559
F12 -2.033 -1.125 -1.872
C13 -3.205 0.755 1.447
O14 -3.348 0.177 2.600
O15 -3.666 1.810 1.338
C16 1.162 -0.629 1.016
C17 2.343 -1.217 0.460
H18 3.863 -2.189 -2.087
H19 4.567 -0.611 -2.085
H20 4.660 -1.906 -0.699
H21 2.713 0.947 -2.022
H22 0.594 1.910 -0.849
H23 -0.821 1.880 1.129
H24 -0.547 0.574 2.339
H25 -1.983 -0.786 0.768
H26 -4.531 1.827 1.840
H27 0.839 -1.297 2.000
H28 3.014 -2.197 0.854

Forces:
C1 308.8 -396.7 -318.5
C2 198.4 137.7 -192.4
C3 -610.5 -455.7 1027.1
C4 309.2 866.0 -1182.7
C5 -730.1 649.9 -78.3
C6 478.1 817.7 117.9
C7 -1061.1 -716.3 -293.4
O8 588.6 476.1 155.1
C9 -450.4 76.0 -120.5
F10 -256.1 -273.3 73.7
F11 149.5 92.1 -189.9
F12 153.8 -196.9 -24.0
C13 815.7 -1050.1 853.3
O14 -45.2 -38.5 -334.6
O15 -656.3 1042.7 -344.5
C16 749.9 -1641.6 821.0
C17 -3.7 -193.1 115.8
H18 -100.6 188.4 119.8
H19 -68.1 -30.7 163.2
H20 -56.4 176.8 -9.5
H21 191.3 307.2 -473.7
H22 107.4 -239.2 169.9
H23 96.6 -126.3 95.2
H24 -82.3 -38.2 151.0
H25 57.3 88.3 22.8
H26 131.1 31.4 -25.0
H27 31.8 175.1 -228.2
H28 -246.6 271.0 -70.2

O=C(COP(=O)(O)O)NCCc1ccccc1

Energy above the relaxed shape: 300.2 kJ/mol

Positions:
O1 -1.220 1.899 1.605
C2 -0.101 1.762 0.964
C3 1.159 1.697 1.627
O4 1.111 1.485 3.079
P5 0.306 0.177 3.542
O6 0.371 -0.988 2.609
O7 -1.162 0.659 3.988
O8 0.912 -0.101 5.048
N9 -0.090 1.780 -0.277
C10 -1.331 1.570 -1.232
C11 -1.802 0.157 -1.225
C12 -0.748 -0.809 -1.685
C13 0.033 -1.504 -0.884
C14 1.110 -2.265 -1.200
C15 1.336 -2.471 -2.544
C16 0.521 -1.816 -3.555
C17 -0.590 -0.867 -3.098
H18 1.782 2.599 1.546
H19 1.746 0.816 1.229
H20 -1.535 1.181 3.266
H21 1.589 -0.856 4.917
H22 0.781 1.430 -0.782
H23 -0.997 2.046 -2.331
H24 -2.030 2.256 -0.754
H25 -2.102 -0.066 -0.158
H26 -2.647 0.123 -1.884
H27 -0.066 -1.356 0.295
H28 1.718 -2.810 -0.552
H29 2.097 -3.124 -2.959
H30 0.638 -1.968 -4.512
H31 -1.103 -0.459 -3.897

Forces:
O1 240.9 -48.3 -98.6
C2 -567.9 115.7 523.4
C3 387.2 -139.9 232.2
O4 -72.1 -41.6 -101.8
P5 -107.4 -98.7 165.1
O6 25.5 169.6 92.5
O7 165.8 -68.3 -2.7
O8 104.2 -147.6 -235.7
N9 108.6 -180.5 -882.6
C10 231.0 305.4 -24.4
C11 23.0 -51.1 179.9
C12 -253.5 235.5 -416.4
C13 116.8 -6.5 680.9
C14 12.7 -72.2 -261.3
C15 -98.5 86.6 -305.4
C16 -235.6 235.9 758.8
C17 498.2 -456.4 90.1
H18 -44.8 -20.6 -29.6
H19 -50.8 94.4 13.0
H20 -2.0 30.6 -46.0
H21 -154.4 172.3 44.1
H22 -137.8 82.3 116.9
H23 -76.7 -146.0 287.5
H24 -33.9 -17.7 -43.3
H25 6.8 11.6 -114.0
H26 -61.3 -20.8 -15.9
H27 -27.3 -23.7 -240.4
H28 55.9 -36.9 142.0
H29 11.0 -1.6 43.8
H30 77.7 -80.8 -470.0
H31 -141.6 119.0 -82.1

CC(C)(C)c1ccc(-c2cccs2)s1

Energy above the relaxed shape: 580.6 kJ/mol

Positions:
C1 1.135 -2.193 2.361
C2 0.565 -0.798 2.171
C3 -0.670 -0.590 2.935
C4 1.675 0.167 2.566
C5 0.308 -0.642 0.659
C6 0.407 -1.525 -0.242
C7 0.123 -1.021 -1.542
C8 -0.348 0.345 -1.648
C9 -0.810 1.228 -2.543
C10 -1.130 2.412 -2.643
C11 -1.502 2.922 -3.851
C12 -1.354 2.130 -4.755
S13 -0.909 0.553 -4.277
S14 -0.395 0.871 0.090
H15 1.245 -2.404 3.397
H16 1.977 -2.575 1.855
H17 0.404 -2.982 2.090
H18 -1.410 -1.321 2.737
H19 -0.547 -0.637 4.128
H20 -0.904 0.313 2.963
H21 1.362 1.053 2.568
H22 2.030 -0.154 3.618
H23 2.597 -0.069 1.993
H24 0.685 -2.660 -0.323
H25 -0.012 -1.550 -2.565
H26 -1.209 3.077 -1.550
H27 -1.909 4.024 -4.014
H28 -1.652 2.257 -5.935

Forces:
C1 -239.4 -165.2 39.7
C2 222.1 -86.1 -183.9
C3 208.5 -632.9 414.5
C4 345.6 -803.0 181.7
C5 -123.9 390.9 521.1
C6 98.4 -559.6 -604.8
C7 -224.0 238.1 -415.7
C8 211.6 -439.0 668.7
C9 133.1 -729.8 -485.8
C10 -206.3 931.2 684.9
C11 -259.9 1047.2 454.7
C12 -37.3 -643.4 -1182.9
S13 45.7 -8.2 97.4
S14 71.1 -39.3 -66.9
H15 45.4 16.5 106.9
H16 139.4 63.4 -76.3
H17 -20.9 52.7 -6.7
H18 -96.3 -19.6 -51.6
H19 47.9 -69.0 -210.2
H20 -286.4 758.9 -97.4
H21 -188.8 720.5 -16.8
H22 -79.2 77.1 -117.6
H23 -74.1 72.3 -15.0
H24 -28.8 230.1 116.2
H25 78.4 20.5 202.2
H26 30.8 -163.9 -319.3
H27 100.2 -240.9 50.9
H28 87.4 -19.4 312.0

COC(=O)C/C=C\O

Energy above the relaxed shape: 480.5 kJ/mol

Positions:
C1 2.236 -1.438 -1.381
O2 1.173 -1.352 -0.189
C3 0.318 -0.407 -0.202
O4 0.493 0.412 -0.933
C5 -0.316 -0.291 1.062
C6 -1.500 0.750 1.200
C7 -1.812 1.838 0.630
O8 -1.178 2.279 -0.608
H9 2.703 -0.668 -1.442
H10 2.674 -2.611 -1.078
H11 1.518 -1.575 -2.205
H12 -0.938 -1.373 1.154
H13 0.109 -0.446 1.865
H14 -2.071 0.589 2.151
H15 -2.623 2.516 0.883
H16 -0.521 1.626 -0.866

Forces:
C1 -833.8 -1248.8 272.8
O2 341.3 -474.2 -55.4
C3 244.3 -431.1 616.0
O4 -10.9 885.0 -881.6
C5 -1106.8 -117.4 -532.6
C6 149.2 -414.2 423.4
C7 77.3 384.8 -544.9
O8 -209.1 58.9 232.2
H9 596.3 850.7 -28.4
H10 -63.3 399.0 -102.2
H11 85.7 7.3 -7.9
H12 104.4 223.1 -46.0
H13 524.6 -57.4 721.1
H14 52.3 -10.9 -91.1
H15 28.0 -32.5 11.8
H16 20.7 -22.5 12.6